**Computed enthalpies of isomers (isolated molecules, 298.15 K, machine-learned potential, ±1.2 kJ/mol)**

C8H15NOS2

isomer: ΔH relative to the lowest isomer listed (kJ/mol)
- CO[C@]12NCCC[C@H]1CSCS2: 0.0
- CO[C@]12NCCC[C@@H]1CSCS2: 9.4

C8H14BF3N2O4

- C=CN1CCN[C@]1(B(O)O)[C@@H](O)COC(F)(F)F: 0.0
- C=CN1CCN[C@]1(B(O)O)[C@H](O)COC(F)(F)F: 10.6

C13H13NO3

- N#C[C@H]1CC[C@@](C=O)(Oc2cccc(O)c2)C1: 0.0
- N#C[C@H]1CC[C@](C=O)(Oc2cccc(O)c2)C1: 0.0

C16H23N3O3

- CC(=O)[C@H](/C=C/[C@@H]1CCNC1)N(C#N)[C@H]1OCCC[C@@H]1C=O: 0.0
- CC(=O)[C@H](/C=C/[C@H]1CCNC1)N(C#N)[C@H]1OCCC[C@@H]1C=O: 3.9
- CC(=O)[C@H](/C=C\[C@H]1CCNC1)N(C#N)[C@H]1OCCC[C@H]1C=O: 20.9
- CC(=O)[C@H](/C=C/[C@H]1CCNC1)N(C#N)[C@H]1OCCC[C@H]1C=O: 21.4